**Effects of one substituent (calculated, isolated molecules, 298.15 K, machine-learned potential, ±0.5 kcal/mol)**

**Bond dissociation enthalpy**

substituent: molecule | product | bond dissociation enthalpy (kcal/mol)
- bromo: CN(C)c1ccc(Br)o1 | CN(C)c1[c]cc(Br)o1 + [H] | 118.8
- benzyl: CN(C)c1ccc(Cc2ccccc2)o1 | CN(C)c1[c]cc(Cc2ccccc2)o1 + [H] | 120.2
- acetamido: CC(=O)Nc1ccc(N(C)C)o1 | CC(=O)Nc1c[c]c(N(C)C)o1 + [H] | 120.3
- sulfooxy: CN(C)c1ccc(OS(=O)(=O)O)o1 | CN(C)c1[c]cc(OS(=O)(=O)O)o1 + [H] | 120.7
- acetyl: CC(=O)c1ccc(N(C)C)o1 | CC(=O)c1c[c]c(N(C)C)o1 + [H] | 120.4
- difluoromethyl: CN(C)c1ccc(C(F)F)o1 | CN(C)c1[c]cc(C(F)F)o1 + [H] | 120.8
- isopropyl: CC(C)c1ccc(N(C)C)o1 | CC(C)c1c[c]c(N(C)C)o1 + [H] | 120.1
- dimethoxyphosphoryloxy: COP(=O)(OC)Oc1ccc(N(C)C)o1 | COP(=O)(OC)Oc1c[c]c(N(C)C)o1 + [H] | 120.3
- H: 2-dimethylaminofuran, CN(C)c1ccco1 | CN(C)c1[c]cco1 + [H] | 120.3
- diazomethyl: CN(C)c1ccc(C=[N+]=[N-])o1 | CN(C)c1[c]cc(C=[N+]=[N-])o1 + [H] | 114.7
- ethyl: CCc1ccc(N(C)C)o1 | CCc1c[c]c(N(C)C)o1 + [H] | 120.1
- cyclopropyl: CN(C)c1ccc(C2CC2)o1 | CN(C)c1[c]cc(C2CC2)o1 + [H] | 120.1

substituent: molecule, product, bond dissociation enthalpy (kcal/mol)
- ethynyl: C#CCNC(=O)C(N)F, C#CCN[C]=O + N[CH]F, 86.0
- aminomethyl: NCCNC(=O)C(N)F, NCCN[C]=O + N[CH]F, 84.4
- cyclopropyl: NC(F)C(=O)NCC1CC1, N[CH]F + O=[C]NCC1CC1, 85.9
- 4-(trifluoromethyl)phenyl: NC(F)C(=O)NCc1ccc(C(F)(F)F)cc1, N[CH]F + O=[C]NCc1ccc(C(F)(F)F)cc1, 86.5
- phenyl: NC(F)C(=O)NCc1ccccc1, N[CH]F + O=[C]NCc1ccccc1, 86.1
- isopropenyl: C=C(C)CNC(=O)C(N)F, C=C(C)CN[C]=O + N[CH]F, 85.7
- mercapto: NC(F)C(=O)NCS, N[CH]F + O=[C]NCS, 86.8
- fluoro: NC(F)C(=O)NCF, N[CH]F + O=[C]NCF, 86.0
- benzyl: NC(F)C(=O)NCCc1ccccc1, N[CH]F + O=[C]NCCc1ccccc1, 86.1
- vinyl: C=CCNC(=O)C(N)F, C=CCN[C]=O + N[CH]F, 85.8
- cyano: N#CCNC(=O)C(N)F, N#CCN[C]=O + N[CH]F, 86.9
- carboxy: NC(F)C(=O)NCC(=O)O, N[CH]F + O=[C]NCC(=O)O, 85.2

**Deprotonation enthalpy**

substituent: molecule, product, deprotonation enthalpy (kcal/mol)
- nitro: O=C(NC[N+](=O)[O-])OCC1CC1, O=C(N[CH-][N+](=O)[O-])OCC1CC1, 347.1
- methylsulfonyl: CS(=O)(=O)CNC(=O)OCC1CC1, CS(=O)(=O)[CH-]NC(=O)OCC1CC1, 361.2
- carbamoyl: NC(=O)CNC(=O)OCC1CC1, NC(=O)[CH-]NC(=O)OCC1CC1, 365.0
- acetyl: CC(=O)CNC(=O)OCC1CC1, CC(=O)[CH-]NC(=O)OCC1CC1, 354.5
- methoxycarbonyl: COC(=O)CNC(=O)OCC1CC1, COC(=O)[CH-]NC(=O)OCC1CC1, 361.8
- carboxy: O=C(O)CNC(=O)OCC1CC1, O=C(O)[CH-]NC(=O)OCC1CC1, 358.4
- formyl: O=CCNC(=O)OCC1CC1, O=C[CH-]NC(=O)OCC1CC1, 351.8
- cyano: N#CCNC(=O)OCC1CC1, N#C[CH-]NC(=O)OCC1CC1, 363.1